Calculated proton affinities of O=C(C(F)F)C1CO1 (gas phase, 298.15 K, ±1.9 kJ/mol)

ion formed	atom	proton affinity (kJ/mol)
O=C(C(F)F)C1C[OH+]1	O	761.4
[OH+]=C(C(F)F)C1CO1	O	758.2